Conformers, calculated (isolated molecules, atoms numbered as in the SMILES, hydrogens last, from a machine-learned potential, ±0.1 kcal/mol)

c1cc(S[C@@]23CCCCC[C@]24CCC[C@H]4CCC3)ccn1:

conformer: shape | energy above the lowest (kcal/mol)
1: C2-C3-S4-C5 119°; C3-S4-C5-C6 70° | 0.00
2: C2-C3-S4-C5 93°; C3-S4-C5-C6 55° | 0.50
3: C2-C3-S4-C5 77°; C3-S4-C5-C6 55° | 0.86
4: C2-C3-S4-C5 47°; C3-S4-C5-C6 40° | 1.72
5: C2-C3-S4-C5 -172°; C3-S4-C5-C6 55° | 1.80

C#C[C@@H]1C[N@]1CO:

1: C4-N5-C6-O7 -17°; N5-C6-O7-H14 -74° | 0.00
2: C4-N5-C6-O7 90°; N5-C6-O7-H14 52° | 1.03
3: C4-N5-C6-O7 -161°; N5-C6-O7-H14 -50° | 1.14
4: C4-N5-C6-O7 -151°; N5-C6-O7-H14 73° | 1.18
5: C4-N5-C6-O7 87°; N5-C6-O7-H14 -174° | 4.35

C=C[C@@H](OC/C=C\CF)c1ccc([N+](=O)[O-])cc1:

1: C1-C2-C3-O4 122°; C2-C3-O4-C5 -69°; C3-O4-C5-C6 -71°; O4-C5-C6-C7 121°; C6-C7-C8-F9 -123° | 0.00
2: C1-C2-C3-O4 122°; C2-C3-O4-C5 -167°; C3-O4-C5-C6 70°; O4-C5-C6-C7 41°; C6-C7-C8-F9 153° | 1.83
3: C1-C2-C3-O4 126°; C2-C3-O4-C5 -168°; C3-O4-C5-C6 -171°; O4-C5-C6-C7 123°; C6-C7-C8-F9 -127° | 2.08
4: C1-C2-C3-O4 -133°; C2-C3-O4-C5 -155°; C3-O4-C5-C6 -81°; O4-C5-C6-C7 116°; C6-C7-C8-F9 -9° | 2.37
5: C1-C2-C3-O4 122°; C2-C3-O4-C5 -68°; C3-O4-C5-C6 -173°; O4-C5-C6-C7 8°; C6-C7-C8-F9 170° | 2.38

CC(=O)CCN(C=O)CP(C)C:

1: C1-C2-C4-C5 -167°; C2-C4-C5-N6 82°; C4-C5-N6-C7 108°; C5-N6-C7-O8 -178°; C5-N6-C9-P10 91° | 0.00
2: C1-C2-C4-C5 160°; C2-C4-C5-N6 -64°; C4-C5-N6-C7 117°; C5-N6-C7-O8 176°; C5-N6-C9-P10 90° | 0.26
3: C1-C2-C4-C5 169°; C2-C4-C5-N6 -67°; C4-C5-N6-C7 -73°; C5-N6-C7-O8 2°; C5-N6-C9-P10 69° | 0.27
4: C1-C2-C4-C5 168°; C2-C4-C5-N6 -69°; C4-C5-N6-C7 -71°; C5-N6-C7-O8 -1°; C5-N6-C9-P10 87° | 0.84
5: C1-C2-C4-C5 -161°; C2-C4-C5-N6 72°; C4-C5-N6-C7 -105°; C5-N6-C7-O8 -178°; C5-N6-C9-P10 76° | 1.36

C/C=N/CC1CCC1:

1: C2-N3-C4-C5 116°; N3-C4-C5-C6 -175° | 0.00
2: C2-N3-C4-C5 119°; N3-C4-C5-C6 64° | 0.44
3: C2-N3-C4-C5 122°; N3-C4-C5-C6 67° | 0.46
4: C2-N3-C4-C5 117°; N3-C4-C5-C6 -172° | 0.57
5: C2-N3-C4-C5 -178°; N3-C4-C5-C6 -53° | 1.95

C/C=N\CC1CCC1:

1: C2-N3-C4-C5 180°; N3-C4-C5-C6 -53° | 0.00
2: C2-N3-C4-C5 111°; N3-C4-C5-C6 -178° | 0.14
3: C2-N3-C4-C5 103°; N3-C4-C5-C6 51° | 0.29
4: C2-N3-C4-C5 93°; N3-C4-C5-C6 169° | 0.42
5: C2-N3-C4-C5 179°; N3-C4-C5-C6 170° | 0.73